## Calculated heats of reaction (gas phase, 298.15 K, ±0.02 eV)

reaction: heat of reaction (eV), Gibbs energy of reaction (eV)
- CSCC(CN)[N+](=O)[O-] + OO = CS(=O)CC(CN)[N+](=O)[O-] + O: -2.216, -2.146
- CSCC(CN)[N+](=O)[O-] + C = CN + CSCC(C)[N+](=O)[O-]: 0.215, 0.131
- CSCC(CN)[N+](=O)[O-] + ClCl = CSCC(C(N)Cl)[N+](=O)[O-] + Cl: -1.422, -1.384
- CSCC(CN)[N+](=O)[O-] + C = CC(CN)[N+](=O)[O-] + CSC: 0.099, 0.022
- CSCC(CN)[N+](=O)[O-] + ClCl = CSC(Cl)C(CN)[N+](=O)[O-] + Cl: -1.168, -1.128
- CSCC(CN)[N+](=O)[O-] + 3 [H][H] = CSCC(N)CN + 2 O: -4.511, -4.365
- CSCC(CN)c1ccc(Cl)cc1 + ClCl = CSCC(c1ccc(Cl)cc1)C(N)Cl + Cl: -1.538, -1.500
- CSCC(CN)c1ccc(Cl)cc1 + ClCl = CSCC(CN)c1ccc(Cl)c(Cl)c1 + Cl: -1.186, -1.159
- CSCC(CN)c1ccc(Cl)cc1 + O[N+](=O)[O-] = CSCC(CN)c1ccc(Cl)cc1[N+](=O)[O-] + O: -1.149, -1.083
- CSCC(CN)c1ccc(Cl)cc1 + ClCl = CSCC(CN)c1ccc(Cl)cc1Cl + Cl: -1.239, -1.209
- CSCC(CN)c1ccc(Cl)cc1 + C = CC(CN)c1ccc(Cl)cc1 + CSC: 0.144, 0.046
- CSCC(CN)c1ccc(Cl)cc1 + C = CCSC + NCCc1ccc(Cl)cc1: 0.176, 0.045
- CSCC(CN)c1ccc(Cl)cc1 + OO = CS(=O)CC(CN)c1ccc(Cl)cc1 + O: -2.316, -2.224
- CSCC(CN)c1ccc(Cl)cc1 + ClCl = CSC(Cl)C(CN)c1ccc(Cl)cc1 + Cl: -1.284, -1.245
- CSCC(O)CN + ClCl = NCC(O)CSCCl + Cl: -1.176, -1.128
- CSCC(O)CN + C = CC(O)CN + CSC: 0.127, 0.047
- CSCC(O)CN + C = CCN + CSCCO: 0.329, 0.220
- CSCC(O)CN + ClCl = CSC(Cl)C(O)CN + Cl: -1.226, -1.209
- CSCC(O)CN = CSCC(=O)CN + [H][H]: 0.669, 0.253
- CSCC(O)CN = CSC=CCN + O: 0.537, 0.011
- CSCC(O)CN = CSCC=CN + O: 0.284, -0.214
- CSCC(O)CN + OO = CS(=O)CC(O)CN + O: -2.334, -2.237
- CSCCCN + ClCl = CSCCC(N)Cl + Cl: -1.594, -1.566
- CSCCCN + OO = CS(=O)CCCN + O: -2.338, -2.250
- CSCCCN + ClCl = CSCC(Cl)CN + Cl: -1.395, -1.374
- CSCCCN + C = CCCSC + CN: 0.210, 0.105
- CSCCCN + C = CCN + CCSC: 0.135, 0.032